## Isomers, computed (isolated molecules, 298.15 K)

### C11H18ClF3 (±0.7 kcal/mol)

isomer: relative enthalpy (kcal/mol)
- CC(C)(CF)[C@H]1CC[C@H](C(F)(F)Cl)CC1: 12.6
- CC(C)(C)[C@@H]1CC[C@@H](C(F)(F)F)[C@@H](Cl)C1: 0.0

### C8H15NO (±0.2 kcal/mol)

- CCC(=O)/C=C\CN(C)C: 1.5
- CCC(=O)/C=C/CN(C)C: 0.0

### C10H18O (±0.2 kcal/mol)

- OCC[C@@H]1C[C@@H]2CCC[C@H]1C2: 1.2
- OCC[C@@H]1C[C@H]2CCC[C@@H]1C2: 0.0